Tautomeric equilibria (calculated, gas phase, 298.15 K, ±2 kJ/mol)

tautomer A,tautomer B,ΔH (A to B) (kJ/mol),ΔG (A to B) (kJ/mol)
CN(C)C1=CNC(=Cc2ccccc2)C=N1,CN(C)c1cnc(Cc2ccccc2)cn1,-88.7,-91.5
CN(C)c1c[nH]c(=N)cn1,CN(C)c1cnc(N)cn1,-70.1,-72.7